Calculated positions (Å) and forces (eV/Å, ±0.009), one bond to hydrogen stretched or pressed. Atoms in the order of the SMILES, hydrogens last

molecule	bond	relaxed length (Å)	length (Å)	force on H, away from its neighbour (eV/Å)	energy above the relaxed shape (eV)
CP(C)C[C@@H](N)[S@@](C)=O	C8–H23	1.087	0.957	6.477	0.371

# CP(C)C[C@@H](N)[S@@](C)=O

atom x y z Fx Fy Fz
C1 -2.470 -0.795 0.812 -0.004 0.009 0.028
P2 -1.300 -1.513 -0.403 0.005 0.004 -0.010
C3 -1.036 -3.146 0.400 -0.011 0.007 -0.001
C4 0.293 -0.724 0.118 -0.022 -0.006 -0.003
C5 0.546 0.603 -0.577 0.002 0.005 -0.007
N6 -0.436 1.580 -0.199 0.000 -0.021 -0.015
S7 2.258 1.127 -0.077 -0.066 -0.035 -0.012
C8 2.433 2.496 -1.223 -5.578 -2.551 -1.133
O9 2.069 1.735 1.270 0.008 0.011 -0.006
H10 -2.649 0.248 0.563 -0.004 -0.008 0.006
H11 -3.414 -1.338 0.759 0.005 0.001 -0.008
H12 -2.082 -0.860 1.831 -0.004 -0.003 -0.012
H13 -0.270 -3.705 -0.136 0.003 -0.001 0.002
H14 -0.737 -3.042 1.445 0.002 -0.002 0.006
H15 -1.963 -3.718 0.357 0.010 0.002 -0.002
H16 0.319 -0.580 1.203 0.004 -0.005 0.004
H17 1.092 -1.423 -0.140 0.003 -0.006 -0.001
H18 0.558 0.473 -1.661 0.002 -0.002 0.003
H19 -0.243 1.885 0.752 0.003 0.008 0.021
H20 -0.404 2.395 -0.795 0.008 0.005 -0.004
H21 2.393 2.125 -2.247 -0.077 -0.034 0.006
H22 1.644 3.222 -1.031 -0.064 -0.068 -0.035
H23 3.285 2.896 -1.051 5.773 2.693 1.172